# Computed heats of reaction (isolated molecules, 298.15 K, machine-learned potential, ±0.6 kcal/mol)

reaction: type | heat of reaction (kcal/mol) | Gibbs energy of reaction (kcal/mol)
- C1CC1CSCC1CC1 + hydrogen ([H][H]) = CC(C)CSCC1CC1: opening of the three-membered ring with hydrogen | -38.4 | -30.2
- C1CC1CSCC1CC1 + methane (C) = methylcyclopropane (CC1CC1) + CSCC1CC1: exchange of groups with methane | 3.5 | 1.2